Computed enthalpies of isomers (isolated molecules, 298.15 K, ±1.7 kJ/mol)

**C4H7NOS**

isomer: relative enthalpy (kJ/mol)
O=C1CC[C@@H](S)N1: 0
CC(=O)CC(N)=S: 31
CS/N=C/C=C\O: 145
C1N[C@@H]2CS[C@@H]2O1: 145
O=CC/C=N/CS: 149

**C8H8O4**

O=C(C=C(O)O)Cc1ccco1: 0
O=C(O)[C@@H](O)/C=C/c1ccco1: 26
O=C(CO)CC(=O)c1ccco1: 59
O=C[C@@H](O)C(=O)Cc1ccco1: 77
C#C[C@@H]1C[C@@H](OC(C)=O)C(=O)O1: 101
C#CCC(=O)CC(=O)CC(=O)O: 102

**C13H18N4O5S2**

COC(=O)c1cc(C)ncc1NS(=O)(=O)[C@@H]1N[C@@H]2SCNC[C@@H]2O1: 0
COC(=O)c1cc(C)ncc1NS(=O)(=O)[C@@H]1N[C@@H]2SCNC[C@H]2O1: 18
COC(=O)c1cc(C)ncc1NS(=O)(=O)[C@@H]1N[C@H]2SCNC[C@@H]2O1: 20

**C9H10OSi**

C#CCO[SiH2]c1ccccc1: 0
C#C[SiH2]COc1ccccc1: 97
[SiH3]C#CCOc1ccccc1: 108
[SiH3]C=C=COc1ccccc1: 130

**C8H10S2**

CSc1cccc(SC)c1: 0
CSc1ccccc1SC: 1
CSc1ccc(SC)cc1: 3
CSc1scc2c1CCC2: 14
C=C(C)c1ccc(SC)s1: 49
C=CCc1ccc(SC)s1: 75
CSc1cscc1C1CC1: 95
CSc1ccc(C2CC2)s1: 98
C#C[C@@H]1CC[C@H]2SCS[C@@H]12: 152

**C17H19N3O4**

O=C(Cc1cc(/C=C/c2cnoc2)cnc1NO)[C@@H]1CCCCO1: 0
O=C(Cc1cc(/C=C\c2cnoc2)cnc1NO)[C@@H]1CCCCO1: 14

**C5H11N**

aminocyclopentane, NC1CCCC1: 0
aminomethylcyclobutane, NCC1CCC1: 84
CC[C@@H]1CCN1: 93
CC(C)[C@@H]1CN1: 95
CC[C@@H]1C[N@@]1C: 119
dimethylaminocyclopropane, CN(C)C1CC1: 130

**C8H16NP**

CC(C)C[C@@H](C#N)P(C)C: 0
C=C(C)C/C(=N\C)P(C)C: 111
C=C[C@@H](C)N/C=C\P(C)C: 113
C=CCC/C(=N\C)P(C)C: 128
CP(C)/C=N/CC1CCC1: 145
C/N=C(\CC1CC1)P(C)C: 154